Computed electron affinities of radicals (isolated molecules, 298.15 K, from a machine-learned potential, ±2 kJ/mol)

radical: anion | electron affinity (kJ/mol)
- [NH]Cc1cccc(C=CCC(F)(F)F)c1: [NH-]Cc1cccc(C=CCC(F)(F)F)c1 | 116
- [NH]Cc1cccc(C=CCBr)c1: [NH-]Cc1cccc(C=CCBr)c1 | 119